Tautomeric equilibria, computed (isolated molecules, 298.15 K, ±2 kJ/mol)

tautomer A	tautomer B	ΔH (A to B) (kJ/mol)	ΔG (A to B) (kJ/mol)
CC(CCC(N)=O)C(=O)N=[N+]=[N-]	CC(CC=C(N)O)C(=O)N=[N+]=[N-]	95.4	96.3
CC(CCC(N)=O)C(=O)N=[N+]=[N-]	CC(CCC(=N)O)=C(O)N=[N+]=[N-]	138.5	132.8
CC(CCC(N)=O)C(=O)N=[N+]=[N-]	CC(CC=C(N)O)=C(O)N=[N+]=[N-]	172.7	171.5
CC(CCC(N)=O)C(=O)N=[N+]=[N-]	CC(CCC(=N)O)C(=O)N=[N+]=[N-]	55.4	53.1
CC(CCC(N)=O)C(C)(C)C	CC(CCC(=N)O)C(C)(C)C	51.7	52.3
CC(CCC(N)=O)C(C)(C)C	CC(CC=C(N)O)C(C)(C)C	97.3	98.2
CC(CCC(N)=O)C(F)(F)F	CC(CCC(=N)O)C(F)(F)F	50.9	51.5
CC(CCC(N)=O)C(F)(F)F	CC(CC=C(N)O)C(F)(F)F	97.4	96.9